Distorted molecules, computed positions (Å) and forces (eV/Å, ±0.009). Atoms in the order of the SMILES, hydrogens last

O=CN(CCCO)Cc1ccc([N+](=O)[O-])cc1

Energy above the relaxed shape: 1.98 eV

atom x y z Fx Fy Fz
O1 3.74 0.41 0.55 0.03 0.06 0.06
C2 2.98 -0.45 0.14 -0.09 -0.16 -0.03
N3 1.77 -0.74 0.66 1.04 -1.30 -0.25
C4 1.32 -0.06 1.87 0.83 -1.16 -1.38
C5 0.55 1.06 1.33 -2.14 3.23 8.77
C6 1.20 2.27 0.84 1.37 0.42 -2.53
O7 2.37 2.70 1.49 -0.42 -0.27 0.23
C8 0.95 -1.79 0.09 0.07 -0.05 -0.01
C9 -0.34 -1.28 -0.50 -0.02 -0.03 -0.03
C10 -1.57 -1.68 0.02 0.00 -0.01 0.02
C11 -2.76 -1.18 -0.51 0.01 0.02 -0.04
C12 -2.69 -0.29 -1.56 0.01 0.00 0.03
N13 -3.94 0.24 -2.12 0.03 0.02 -0.03
O14 -3.85 1.00 -3.07 0.00 -0.01 0.01
O15 -4.98 -0.11 -1.60 -0.02 -0.02 0.01
C16 -1.48 0.12 -2.11 -0.01 -0.03 0.01
C17 -0.31 -0.38 -1.57 -0.01 -0.01 -0.04
H18 3.24 -1.08 -0.73 -0.01 0.04 -0.05
H19 2.21 0.22 2.43 -0.16 0.30 -0.05
H20 0.76 -0.78 2.46 -0.23 0.29 -0.07
H21 0.19 1.59 2.60 0.61 -1.23 -2.69
H22 -0.45 0.92 1.10 -1.34 -0.63 -1.36
H23 0.55 3.13 0.74 -0.17 -0.34 0.19
H24 1.43 1.91 -0.17 0.60 0.89 -0.75
H25 3.06 2.05 1.30 0.06 -0.03 -0.02
H26 1.54 -2.29 -0.68 -0.02 0.00 -0.01
H27 0.73 -2.53 0.87 0.00 -0.01 0.00
H28 -1.60 -2.37 0.85 0.00 0.01 -0.02
H29 -3.72 -1.47 -0.11 -0.02 -0.01 0.01
H30 -1.47 0.81 -2.94 0.00 0.01 0.00
H31 0.65 -0.06 -1.97 0.00 0.00 0.00

Bond to hydrogen, length, relaxed length, force on H away from its neighbour:
C2–H18 1.11 1.11 0.01
C4–H19 1.09 1.09 -0.08
C4–H20 1.09 1.09 -0.11
C5–H21 1.42 1.09 -3.01
C5–H22 1.04 1.09 1.68
C6–H23 1.08 1.08 -0.19
C6–H24 1.10 1.10 0.52
O7–H25 0.97 0.97 0.07
C8–H26 1.09 1.09 0.00
C8–H27 1.10 1.10 0.01
C10–H28 1.08 1.08 -0.02
C11–H29 1.08 1.08 0.02
C16–H30 1.08 1.08 0.01
C17–H31 1.09 1.09 0.00

C=C(C)CC(=O)/N=C/c1ccc(F)cc1

Energy above the relaxed shape: 0.39 eV

atom x y z Fx Fy Fz
C1 0.69 -1.63 4.23 0.03 0.01 0.05
C2 0.36 -2.15 3.05 -0.01 0.00 -0.06
C3 0.64 -3.58 2.69 0.00 -0.01 -0.02
C4 -0.33 -1.32 2.01 0.04 -0.01 0.02
C5 0.49 -1.05 0.77 0.00 0.00 0.01
O6 1.61 -1.47 0.58 -0.01 0.01 0.00
N7 -0.21 -0.26 -0.18 0.01 0.04 -0.04
C8 0.49 0.62 -0.78 -0.23 -0.12 0.01
C9 -0.06 1.47 -1.83 2.09 0.85 -0.08
C10 -1.34 1.44 -2.27 -3.74 -4.69 3.31
C11 -1.91 2.19 -3.22 -0.06 1.82 -1.86
C12 -1.05 3.10 -3.82 -0.12 0.30 -0.33
F13 -1.54 3.89 -4.78 0.05 0.05 -0.04
C14 0.28 3.23 -3.46 0.02 -0.01 0.00
C15 0.77 2.41 -2.45 0.46 0.09 0.09
H16 1.18 -2.22 4.99 -0.01 0.00 -0.01
H17 0.48 -0.59 4.46 -0.01 0.01 0.00
H18 1.10 -4.11 3.53 0.00 -0.01 0.01
H19 -0.29 -4.09 2.43 0.01 0.01 0.01
H20 1.31 -3.63 1.83 -0.01 0.00 0.00
H21 -1.25 -1.81 1.66 -0.01 -0.01 0.00
H22 -0.64 -0.36 2.41 -0.01 0.01 0.00
H23 1.55 0.76 -0.54 -0.02 0.03 -0.03
H24 -2.03 0.65 -1.72 1.50 1.71 -1.15
H25 -2.93 2.13 -3.54 0.01 -0.14 0.14
H26 0.90 3.96 -3.96 -0.01 0.00 0.00
H27 1.80 2.49 -2.15 0.03 0.05 -0.04

Bond to hydrogen, length, relaxed length, force on H away from its neighbour:
C1–H16 1.08 1.08 -0.01
C1–H17 1.09 1.09 0.01
C3–H18 1.09 1.09 0.01
C3–H19 1.09 1.09 -0.02
C3–H20 1.09 1.09 -0.01
C4–H21 1.10 1.10 0.01
C4–H22 1.09 1.09 0.01
C8–H23 1.10 1.10 -0.02
C10–H24 1.18 1.08 -2.55
C11–H25 1.07 1.07 -0.04
C14–H26 1.08 1.08 -0.01
C15–H27 1.08 1.08 0.02